**Effects of one substituent, calculated (gas phase, 298.15 K, ±2 kJ/mol)**

**Bond dissociation enthalpy**

substituent,molecule,product,bond dissociation enthalpy (kJ/mol)
mercapto,CC(CS)C(C)(C)C,[CH3] + CC(C)(C)[CH]CS,358.3
formyl,CC(CC=O)C(C)(C)C,[CH3] + CC(C)(C)[CH]CC=O,363.6
amino,CC(CN)C(C)(C)C,[CH3] + CC(C)(C)[CH]CN,364.0
fluoro,CC(CF)C(C)(C)C,[CH3] + CC(C)(C)[CH]CF,364.0
methoxycarbonyl,COC(=O)CC(C)C(C)(C)C,COC(=O)C[CH]C(C)(C)C + [CH3],364.6

**Proton affinity**

substituent,molecule,product,proton affinity (kJ/mol)
cyano,N#CCSSCC=O,N#CCS[SH+]CC=O,771.8
H,CSSCC=O,CS[SH+]CC=O,795.3
methoxy,COCSSCC=O,COCS[SH+]CC=O,800.7
hydroxymethyl,O=CCSSCCO,O=CC[SH+]SCCO,811.3
benzyl,O=CCSSCCc1ccccc1,O=CC[SH+]SCCc1ccccc1,836.4